Pair of linked rings of single atoms of C, Cl and Mg, C8Cl8Mg8, computed

Start (Å):
Mg (4.05, 0.07, 0.03); Mg (3.33, 1.89, 0.17); Cl (1.81, 3.11, -0.02); Mg (-0.07, 3.80, -0.01); C (-1.92, 3.42, -0.00); Mg (-3.31, 1.94, 0.03); C (-3.70, -0.01, 0.07); Cl (-3.42, -1.84, 0.07); C (-2.02, -3.52, -0.01); C (0.11, -3.77, 0.02); Mg (1.84, -3.12, -0.07); Cl (3.28, -1.95, 0.08); Cl (7.88, -0.02, 0.07); C (7.20, -0.07, 1.86); C (5.89, -0.00, 3.23); Mg (3.94, -0.12, 3.81); Cl (1.96, -0.02, 3.43); C (0.63, 0.00, 1.90); C (0.13, -0.00, -0.10); Mg (0.69, 0.07, -1.81); Cl (1.95, 0.02, -3.48); Mg (4.01, -0.01, -3.85); Cl (5.76, -0.07, -3.32); Cl (7.31, 0.02, -1.89)

Relaxed: C8Cl8Mg8
Energy released: 4716 kJ/mol, ±2%

Relaxed positions (Å):
Mg (6.18, -0.69, 1.30); Mg (2.51, 1.53, 0.59); Cl (2.19, 3.81, -0.09); Mg (0.03, 3.12, -0.64); C (-1.64, 3.01, -1.84); Mg (-2.01, 1.03, -2.25); C (-3.27, -0.82, -1.81); Cl (-4.86, -1.13, -2.11); C (0.49, -2.52, -1.13); C (1.72, -2.47, -0.89); Mg (3.44, -1.73, 0.11); Cl (5.72, -2.54, -0.04); Cl (8.37, -1.21, 4.22); C (6.82, -0.95, 3.75); C (5.64, -0.73, 3.47); Mg (3.64, -0.37, 2.75); Cl (2.73, 1.77, 2.97); C (0.49, 0.94, -0.00); C (-0.51, 0.36, -0.49); Mg (-1.36, -1.57, -1.24); Cl (-0.37, -0.31, -3.57); Mg (1.25, -0.47, -1.82); Cl (3.37, 0.49, -1.52); Cl (6.75, 1.29, 0.49)